Calculated isomers (isolated molecules, 298.15 K, ±0.9 kJ/mol)

**C6H12ClN**

| isomer | enthalpy above the lowest of these (kJ/mol) |
| --- | --- |
| N[C@@H]1CCC[C@H](Cl)C1 | 0.0 |
| N[C@@H]1CCC[C@@H](Cl)C1 | 0.8 |

**C15H19P**

| isomer | enthalpy above the lowest of these (kJ/mol) |
| --- | --- |
| CP(C)[C@H]1C=C[C@@H](Cc2ccccc2)C=C1 | 0.0 |
| CP(C)[C@H]1C=C[C@H](Cc2ccccc2)C=C1 | 1.9 |

**C6H11ClNOP**

| isomer | enthalpy above the lowest of these (kJ/mol) |
| --- | --- |
| CP(C)[C@@H]1C(=O)N[C@H]1CCl | 0.0 |
| CP(C)[C@@H]1C(=O)N[C@@H]1CCl | 6.4 |

**C11H16N2O3**

| isomer | enthalpy above the lowest of these (kJ/mol) |
| --- | --- |
| CCc1nc(C(=O)O[C@@H]2CCC[C@H]2N)co1 | 0.0 |
| CCc1nc(C(=O)O[C@@H]2CCC[C@@H]2N)co1 | 4.4 |

**C7H16N2O2**

| isomer | enthalpy above the lowest of these (kJ/mol) |
| --- | --- |
| CO[C@@H]1C[C@H](C)CN[C@H]1NO | 0.0 |
| CO[C@@H]1C[C@H](C)CN[C@@H]1NO | 4.6 |
| CO[C@@H]1C[C@@H](C)CN[C@H]1NO | 4.8 |
| CO[C@@H]1C[C@@H](C)CN[C@@H]1NO | 6.6 |

**C6H8O2**

| isomer | enthalpy above the lowest of these (kJ/mol) |
| --- | --- |
| CC#C[C@@H](O)/C=C\O | 0.0 |
| CC#C[C@@H](O)/C=C/O | 9.0 |